Relaxed molecules: calculated positions (Å); atoms in the order of the SMILES, hydrogens last

29
C10H13NO4S
C -3.230 -2.336 -0.876
S -2.259 -1.059 -1.608
O -1.004 -1.618 -2.031
O -3.072 -0.337 -2.541
C -1.927 0.031 -0.189
O -3.107 0.268 0.493
C -1.334 1.345 -0.716
O -2.004 2.343 -0.567
C 0.035 1.334 -1.333
C 1.063 0.904 -0.314
C 1.430 1.766 0.719
C 2.346 1.377 1.685
C 2.921 0.104 1.643
N 3.796 -0.313 2.645
C 2.554 -0.762 0.612
C 1.635 -0.366 -0.351
H -4.143 -1.900 -0.486
H -3.439 -3.035 -1.683
H -2.648 -2.817 -0.095
H -1.202 -0.497 0.432
H -3.341 1.187 0.282
H 0.034 0.638 -2.173
H 0.230 2.340 -1.702
H 0.996 2.757 0.768
H 2.617 2.060 2.481
H 4.281 0.434 3.113
H 4.429 -1.044 2.367
H 2.988 -1.753 0.566
H 1.353 -1.052 -1.139

SMILES: CS(=O)(=O)[C@H](O)C(=O)Cc1ccc(N)cc1


20
C6H10F3N
C -1.438 1.469 1.466
C -0.979 1.637 0.024
N 0.156 0.799 -0.329
C 1.425 1.118 0.284
C -0.091 -0.497 -0.664
C 0.782 -1.519 -0.608
C 0.416 -2.865 -1.095
F 0.627 -3.810 -0.160
F -0.871 -2.960 -1.460
F 1.147 -3.242 -2.162
H -1.725 0.436 1.657
H -2.296 2.109 1.669
H -0.645 1.738 2.163
H -1.790 1.393 -0.660
H -0.700 2.674 -0.165
H 2.237 0.804 -0.369
H 1.490 2.194 0.423
H 1.554 0.627 1.255
H -1.092 -0.679 -1.030
H 1.791 -1.424 -0.238

SMILES: CCN(C)/C=C/C(F)(F)F